**Torsional energies, computed (gas phase, the rest relaxed at each angle, atoms numbered as in the SMILES, hydrogens last, machine-learned potential, ±0.1 kcal/mol)**

**N=Cc1ccc([N+](=O)[O-])cc1**

C5-C6-N7-O8 angle (degrees),relative energy (kcal/mol)
-150,0.9
-120,3.5
-90,5.3
-60,3.5
-30,0.9
0,0.0
30,0.9
60,3.5
90,5.3
120,3.5
150,0.9
180,0.0

**C(=Cc1ccncc1)=CC1CCC1**

C1-C2-C3-C4 angle (degrees),relative energy (kcal/mol)
-150,0.9
-120,3.2
-90,4.9
-60,3.2
-30,0.9
0,0.0
30,0.9
60,3.2
90,4.9
120,3.2
150,0.9
180,0.0

**CC(C)C#CCOc1ccccc1**

C5-C6-O7-C8 angle (degrees),relative energy (kcal/mol)
-150,2.1
-120,3.1
-90,0.6
-60,0.2
-30,2.6
0,4.8
30,2.6
60,0.2
90,0.6
120,3.1
150,2.1
180,0.9

**O=[N+]([O-])Cc1ccco1**

O1-N2-C4-C5 angle (degrees),relative energy (kcal/mol)
-150,0.1
-120,0.3
-90,0.4
-60,0.3
-30,0.1
0,0.0
30,0.1
60,0.3
90,0.4
120,0.3
150,0.1
180,0.0

**COc1ccc(C2CC2)cc1**

C1-O2-C3-C4 angle (degrees),relative energy (kcal/mol)
-150,1.1
-120,2.7
-90,3.0
-60,2.6
-30,1.0
0,0.0
30,1.0
60,2.6
90,3.0
120,2.7
150,1.1
180,0.0